Distorted molecules, calculated positions (Å), relaxed positions (Å), forces (eV/Å, ±0.009) and work on the way back, half of force times distance (eV). Atoms in the order of the SMILES, hydrogens last

## CCC1=C[C@H](C(C)=O)C1

{"atoms": ["C", "C", "C", "C", "C", "C", "C", "O", "C", "H", "H", "H", "H", "H", "H", "H", "H", "H", "H", "H", "H"],
 "positions": [[2.715, -1.735, 0.43], [0.986, -1.73, 0.055], [0.43, -0.61, 0.328], [-0.594, -0.042, 1.303], [-0.51, 1.431, 0.36], [-1.648, 2.001, -0.194], [-2.49, 0.821, -0.808], [-1.875, 3.116, -0.378], [0.615, 0.784, -0.505], [3.001, -0.927, -0.256], [3.007, -2.977, 0.264], [2.856, -1.386, 1.135], [0.64, -2.256, -0.773], [0.582, -2.691, 0.941], [-1.082, -0.449, 1.811], [-0.358, 2.257, 1.258], [-3.141, 0.18, -0.317], [-3.246, 1.274, -1.741], [-1.784, 0.136, -1.496], [0.442, 0.784, -1.602], [1.536, 1.378, -0.173]],
 "relaxed_positions": [[2.546, -1.752, 0.387], [1.036, -1.824, 0.176], [0.385, -0.497, 0.333], [-0.58, 0.005, 1.119], [-0.506, 1.403, 0.538], [-1.703, 1.915, -0.227], [-2.512, 0.911, -1.009], [-1.997, 3.091, -0.21], [0.632, 0.819, -0.378], [3.005, -1.067, -0.325], [3.005, -2.73, 0.254], [2.78, -1.398, 1.39], [0.831, -2.204, -0.828], [0.587, -2.527, 0.88], [-1.198, -0.42, 1.898], [-0.17, 2.191, 1.21], [-3.156, 0.364, -0.321], [-3.129, 1.43, -1.737], [-1.874, 0.177, -1.499], [0.416, 0.834, -1.448], [1.602, 1.281, -0.205]],
 "forces": [[-6.777, -12.346, -23.569], [5.38, -10.747, 4.579], [-7.349, 11.99, 3.766], [17.039, 10.634, -20.295], [2.608, -0.908, 7.465], [-2.966, -6.528, -2.577], [-0.394, 1.756, -6.554], [-0.998, 5.024, -0.352], [0.451, 0.124, 2.466], [0.883, -1.128, -0.769], [-0.242, 4.262, 0.383], [3.623, 9.245, 22.125], [0.369, -0.526, -2.128], [0.887, 2.773, -2.108], [-13.157, -10.367, 13.922], [1.232, -1.632, -2.31], [-0.745, -0.93, 1.727], [1.999, -0.876, 2.659], [-1.239, 1.402, 1.853], [0.196, -0.045, 0.791], [-0.8, -1.177, -1.074]],
 "work": [[1.184], [0.917], [0.852], [2.236], [0.682], [0.405], [0.742], [-0.031], [0.163], [0.107], [0.525], [2.628], [0.08], [0.294], [1.218], [0.225], [-0.083], [0.054], [0.082], [0.057], [0.048]]}

Sum of the work: 12.384 eV. Energy above the relaxed shape: 11.600 eV

## C=CC[C@H](C)OC(=O)CCC#N

{"atoms": ["C", "C", "C", "C", "C", "O", "C", "O", "C", "C", "C", "N", "H", "H", "H", "H", "H", "H", "H", "H", "H", "H", "H", "H", "H"],
 "positions": [[-1.641, 2.032, -1.129], [-1.134, 0.946, -1.788], [-1.681, -0.456, -1.573], [-0.6, -1.372, -0.982], [-1.167, -2.79, -0.785], [-0.199, -0.905, 0.261], [0.916, -0.154, 0.292], [1.671, 0.067, -0.58], [1.151, 0.414, 1.714], [2.362, 1.267, 1.781], [2.668, 1.761, 3.099], [2.828, 2.167, 4.156], [-2.417, 1.937, -0.437], [-1.224, 2.997, -1.311], [-0.355, 1.05, -2.493], [-2.503, -0.478, -0.893], [-2.014, -0.876, -2.513], [0.268, -1.416, -1.659], [-1.488, -3.256, -1.695], [-0.394, -3.435, -0.346], [-2.0, -2.741, -0.057], [1.214, -0.437, 2.429], [0.252, 0.956, 2.035], [2.305, 2.135, 1.082], [3.256, 0.7, 1.454]],
 "relaxed_positions": [[-1.638, 1.996, -1.136], [-1.166, 0.933, -1.785], [-1.667, -0.461, -1.575], [-0.613, -1.398, -1.001], [-1.147, -2.79, -0.757], [-0.201, -0.882, 0.288], [0.915, -0.146, 0.324], [1.648, 0.05, -0.613], [1.141, 0.399, 1.709], [2.393, 1.267, 1.754], [2.64, 1.767, 3.105], [2.816, 2.15, 4.181], [-2.44, 1.901, -0.416], [-1.245, 2.986, -1.317], [-0.355, 1.057, -2.494], [-2.527, -0.449, -0.9], [-1.998, -0.887, -2.525], [0.265, -1.421, -1.645], [-1.481, -3.229, -1.697], [-0.378, -3.429, -0.331], [-1.992, -2.757, -0.072], [1.218, -0.438, 2.403], [0.258, 0.966, 2.003], [2.292, 2.112, 1.076], [3.261, 0.698, 1.422]],
 "forces": [[1.894, -1.682, -1.856], [-2.271, 0.706, 1.671], [1.457, 0.592, -0.093], [-0.764, -1.551, -2.095], [0.496, 0.436, 1.362], [0.55, 0.681, 1.052], [-0.727, 0.423, 3.267], [1.118, 0.091, -2.218], [-1.562, -1.377, 0.225], [1.69, 0.557, -1.463], [-0.594, -0.159, -0.56], [0.346, 0.468, 1.326], [-1.092, -0.15, 0.945], [0.116, 0.518, -0.031], [0.788, 0.172, -0.599], [-0.687, 0.278, 0.477], [-0.01, -0.17, -0.281], [-0.254, 0.088, 0.239], [-0.26, 0.022, -0.545], [-0.185, 0.174, -0.086], [0.315, -0.09, -0.482], [0.053, 0.439, -0.525], [0.164, -0.045, -0.222], [-0.078, -0.628, 0.5], [-0.502, 0.207, -0.008]],
 "work": [[0.04], [0.034], [0.009], [0.045], [0.024], [0.021], [0.054], [0.023], [0.018], [0.046], [0.006], [0.011], [0.025], [-0.004], [0.001], [0.011], [0.003], [0.002], [0.0], [-0.002], [0.006], [0.007], [0.004], [0.006], [-0.001]]}

Sum of the work: 0.387 eV. Energy above the relaxed shape: 0.384 eV

## C=C(C)CC(=O)/N=C/S(C)(=O)=O

{"atoms": ["C", "C", "C", "C", "C", "O", "N", "C", "S", "C", "O", "O", "H", "H", "H", "H", "H", "H", "H", "H", "H", "H", "H"],
 "positions": [[-1.206, -2.115, 0.55], [0.14, -2.13, 0.43], [0.87, -3.079, -0.349], [1.055, -1.108, 1.313], [1.63, -0.136, 0.342], [2.588, -0.065, -0.082], [0.655, 0.953, 0.15], [-0.127, 1.079, -0.771], [-1.149, 2.391, -1.154], [-0.803, 3.61, 0.047], [-0.843, 2.868, -2.541], [-2.618, 1.851, -0.863], [-1.858, -2.633, -0.099], [-1.674, -1.3, 1.17], [0.387, -3.699, -0.881], [1.731, -2.512, -1.066], [1.443, -3.721, 0.31], [1.875, -1.522, 1.845], [0.372, -0.687, 2.165], [0.033, 0.244, -1.578], [-1.203, 3.02, 0.988], [-1.548, 4.343, -0.141], [0.171, 3.775, -0.037]],
 "relaxed_positions": [[-1.157, -1.982, 0.536], [0.176, -2.049, 0.521], [0.938, -3.031, -0.316], [1.01, -1.082, 1.331], [1.562, -0.03, 0.395], [2.649, -0.065, -0.12], [0.665, 1.049, 0.176], [-0.063, 1.033, -0.852], [-1.221, 2.352, -1.16], [-0.872, 3.524, 0.104], [-0.873, 2.909, -2.432], [-2.524, 1.799, -0.947], [-1.754, -2.655, -0.063], [-1.681, -1.26, 1.146], [0.266, -3.637, -0.919], [1.641, -2.52, -0.977], [1.531, -3.691, 0.318], [1.857, -1.59, 1.79], [0.403, -0.605, 2.098], [-0.082, 0.261, -1.624], [-1.042, 3.068, 1.073], [-1.577, 4.335, -0.073], [0.151, 3.87, 0.0]],
 "forces": [[0.926, 2.553, 0.933], [-0.618, 1.797, 2.563], [7.089, 4.228, 1.057], [-3.317, -1.066, 0.588], [-18.692, 0.578, 8.14], [18.461, 0.63, -8.211], [1.423, 1.364, 3.612], [1.115, -4.045, -4.188], [-6.47, 0.011, -2.805], [-4.967, -3.591, 2.028], [-0.309, -1.16, 3.278], [5.322, 1.86, -0.99], [-0.398, -0.827, -0.43], [0.448, -1.13, -0.579], [-4.07, -4.04, -4.23], [-2.238, -1.536, 1.807], [0.536, 0.061, 0.287], [0.727, -1.137, 0.134], [1.169, -0.205, -2.007], [-1.502, 1.743, 0.474], [1.424, 1.426, -1.418], [-0.065, 1.081, -0.286], [4.007, 1.401, 0.246]],
 "work": [[0.186], [0.178], [0.36], [0.066], [0.882], [0.719], [0.12], [0.298], [0.241], [0.384], [0.16], [0.243], [-0.019], [-0.017], [0.201], [0.187], [0.026], [0.028], [0.077], [0.09], [0.089], [-0.013], [0.031]]}

Sum of the work: 4.516 eV. Energy above the relaxed shape: 4.458 eV